**Vibrations of COC[C@@H](O)/C=C\Cl, C5H9ClO2 (calculated, gas phase, harmonic)**

Harmonic vibrations (cm^-1): 43, 93, 104, 145, 170, 237, 272, 363, 424, 428, 472, 544, 642, 725, 771, 921, 944, 995, 1069, 1104, 1126, 1174, 1187, 1208, 1232, 1269, 1282, 1339, 1360, 1412, 1449, 1480, 1501, 1506, 1522, 1682, 2992, 3003, 3026, 3047, 3062, 3144, 3184, 3232, 3808
Zero-point energy: 363.0 kJ/mol
Entropy at 298.15 K (vibrations below 60 cm^-1 counted as 60): 402.7 J/(mol K)
Rotational constants (GHz): 2.612, 0.878, 0.715